Conformers (calculated, gas phase, atoms numbered as in the SMILES, hydrogens last, ±0.1 kcal/mol)

CC(C)Oc1nc(SCN)cnc1/C=N\O

conformer: shape | energy above the lowest (kcal/mol)
- 1: C1-C2-O4-C5 -158°; C2-O4-C5-N6 2°; N6-C7-S8-C9 -2°; C7-S8-C9-N10 -178°; S8-C9-N10-H26 61°; hydrogen bond O16-H···N12 1.77 Å | 0.00
- 2: C1-C2-O4-C5 -82°; C2-O4-C5-N6 3°; N6-C7-S8-C9 0°; C7-S8-C9-N10 -72°; S8-C9-N10-H26 61° | 1.23
- 3: C1-C2-O4-C5 81°; C2-O4-C5-N6 0°; N6-C7-S8-C9 22°; C7-S8-C9-N10 70°; S8-C9-N10-H26 -174°; hydrogen bond O16-H···N12 1.76 Å | 1.31
- 4: C1-C2-O4-C5 -160°; C2-O4-C5-N6 2°; N6-C7-S8-C9 171°; C7-S8-C9-N10 71°; S8-C9-N10-H26 176°; hydrogen bond O16-H···N12 1.76 Å | 1.37

CC(C)Oc1ncnn1C

- 1: C1-C2-O4-C5 -78°; C2-O4-C5-N6 -4° | 0.00
- 2: C1-C2-O4-C5 -64°; C2-O4-C5-N6 0° | 2.23

CC(C)Oc1nnc(C(C)(C)CO)cc1SCC#N

- 1: C1-C2-O4-C5 153°; C2-O4-C5-N6 1°; N7-C8-C9-C10 120°; C8-C9-C12-O13 -63°; C9-C12-O13-H35 70°; hydrogen bond O13-H···N7 2.09 Å | 0.00
- 2: C1-C2-O4-C5 61°; C2-O4-C5-N6 6°; N7-C8-C9-C10 -116°; C8-C9-C12-O13 -64°; C9-C12-O13-H35 69°; hydrogen bond O13-H···N7 2.08 Å | 1.76
- 3: C1-C2-O4-C5 -161°; C2-O4-C5-N6 4°; N7-C8-C9-C10 53°; C8-C9-C12-O13 -61°; C9-C12-O13-H35 -77° | 2.29
- 4: C1-C2-O4-C5 159°; C2-O4-C5-N6 -3°; N7-C8-C9-C10 -133°; C8-C9-C12-O13 178°; C9-C12-O13-H35 71° | 2.67
- 5: C1-C2-O4-C5 159°; C2-O4-C5-N6 -3°; N7-C8-C9-C10 -134°; C8-C9-C12-O13 177°; C9-C12-O13-H35 175° | 3.22

CC(C)Oc1nncs1

- 1: C1-C2-O4-C5 159°; C2-O4-C5-N6 -2° | 0.00
- 2: C1-C2-O4-C5 -65°; C2-O4-C5-N6 0° | 2.33
- 3: C1-C2-O4-C5 163°; C2-O4-C5-N6 163° | 3.90